## Electron affinities of radicals, calculated (isolated molecules, 298.15 K, ±0.4 kcal/mol)

| radical | anion | electron affinity (kcal/mol) |
| --- | --- | --- |
| CP(C)C[C](N)C#N | CP(C)C[C-](N)C#N | 24.7 |
| Nc1nc([O])c[nH]1 | Nc1nc([O-])c[nH]1 | 32.1 |
| [NH]c1nc(O)c[nH]1 | [NH-]c1nc(O)c[nH]1 | 33.6 |
| NC1=NC(O)=C[N]1 | Nc1nc(O)c[n-]1 | 38.0 |
| CP(C)CC([NH])C#N | CP(C)CC([NH-])C#N | 44.5 |
| CN(C)C(Cl)C[O] | CN(C)C(Cl)C[O-] | 52.8 |